**Acidities of CNc1ccc(F)[nH]1, computed (isolated molecules, 298.15 K, machine-learned potential, ±0.5 kcal/mol)**

ion formed,atom,deprotonation enthalpy (kcal/mol)
CNc1ccc(F)[n-]1,N,347.0
C[N-]c1ccc(F)[nH]1,N,364.6